**Computed conformers (isolated molecules, atoms numbered as in the SMILES, hydrogens last, ±0.1 kcal/mol)**

**CCc1cc(/N=C\c2ccccc2)cc([Si](C)(C)[C@H](C)Cl)n1**

conformer: shape, ΔE (kcal/mol)
- 1: C1-C2-C3-C4 106°; C4-C5-N6-C7 94°; N6-C7-C8-C9 7°; C14-C15-Si16-C17 -14°; C15-Si16-C19-C20 65°, 0.00
- 2: C1-C2-C3-C4 -109°; C4-C5-N6-C7 -114°; N6-C7-C8-C9 24°; C14-C15-Si16-C17 14°; C15-Si16-C19-C20 -59°, 0.33
- 3: C1-C2-C3-C4 101°; C4-C5-N6-C7 -74°; N6-C7-C8-C9 -21°; C14-C15-Si16-C17 7°; C15-Si16-C19-C20 -59°, 0.40
- 4: C1-C2-C3-C4 1°; C4-C5-N6-C7 113°; N6-C7-C8-C9 -18°; C14-C15-Si16-C17 -133°; C15-Si16-C19-C20 66°, 0.68
- 5: C1-C2-C3-C4 -108°; C4-C5-N6-C7 -118°; N6-C7-C8-C9 -153°; C14-C15-Si16-C17 136°; C15-Si16-C19-C20 -67°, 0.69

**O=C(O)N1CC1**

- 1: O1-C2-O3-H7 -180°; O1-C2-N4-C5 -32°, 0.00
- 2: O1-C2-O3-H7 0°; O1-C2-N4-C5 -32°, 0.32

11
O=C(O)N1CC1 conformer 1, 0.00 kcal/mol
O -0.875 1.721 0.146
C 0.026 1.197 -0.442
O 0.786 1.851 -1.324
N 0.447 -0.165 -0.325
C 0.237 -0.702 1.042
C -0.684 -1.079 -0.033
H 1.431 1.215 -1.655
H -0.126 0.007 1.771
H 1.012 -1.383 1.356
H -0.591 -2.039 -0.515
H -1.662 -0.622 -0.022

11
O=C(O)N1CC1 conformer 2, 0.32 kcal/mol
O 1.366 0.779 -0.815
C 0.196 0.965 -0.601
O -0.469 2.042 -1.030
N -0.687 0.122 0.115
C -0.328 -1.310 -0.033
C 0.008 -0.606 1.207
H 0.174 2.579 -1.508
H -1.189 -1.958 -0.074
H 0.488 -1.528 -0.707
H -0.605 -0.731 2.086
H 1.046 -0.354 1.360